House of single atoms of Ca, Ca16, calculated

Start (Å):
Ca (-4.72, -0.04, 0.09); Ca (-2.66, 0.03, -0.03); Ca (-0.26, 0.04, -0.20); Ca (1.90, 0.00, -0.06); Ca (4.12, -0.10, 0.02); Ca (4.69, 1.62, -0.14); Ca (4.78, 3.89, 0.06); Ca (4.85, 6.00, 0.05); Ca (3.34, 7.81, -0.04); Ca (1.83, 9.22, 0.05); Ca (0.24, 10.84, -0.09); Ca (-1.40, 9.76, -0.17); Ca (-2.94, 8.24, 0.07); Ca (-4.52, 6.62, 0.05); Ca (-4.69, 4.48, -0.06); Ca (-4.74, 2.11, 0.04)

Relaxed: Ca16
Energy released: 1425 kcal/mol, ±2%

---

Star of single atoms of H and Li, H8Li12

Start (Å):
Li -0.55 4.19 -0.00
Li -0.97 2.54 -0.02
H -1.66 1.06 -0.05
H -2.11 -0.57 0.08
H -2.58 -2.15 -0.10
Li -3.13 -3.70 -0.00
Li -1.51 -3.28 -0.06
H -0.15 -2.27 -0.04
Li 1.14 -1.30 0.04
Li 2.67 -0.36 -0.04
Li 3.84 0.78 0.09
H 5.31 1.57 0.01
Li 2.56 1.72 -0.00
H 0.84 1.85 -0.03
H -2.44 1.74 0.15
Li -4.22 1.74 0.05
Li -3.84 0.60 -0.06
H 1.44 -3.35 -0.10
Li 2.83 -4.30 -0.09
Li 2.62 -2.22 0.04

Relaxed: H5Li10, HLi2 and H2
Energy released: 25.6 eV, ±2%

Relaxed positions (Å):
Li -1.12 3.19 -0.95
Li -0.47 1.30 0.69
H -1.07 -1.94 -4.06
H -1.69 -1.89 -4.46
H -2.64 -1.36 -0.69
Li -2.10 0.20 -1.25
Li -2.55 -1.14 1.10
H -1.12 -2.16 1.35
Li 0.30 -1.39 1.97
Li 1.38 -0.50 -0.42
Li 2.46 0.88 2.22
H 2.84 2.54 1.98
Li 1.70 3.24 0.98
H 0.31 2.87 0.01
H -0.35 -0.06 -0.61
Li -3.46 2.16 0.58
Li -0.92 -1.98 -0.45
H 3.33 -3.81 0.77
Li 1.97 -3.67 -0.26
Li 3.28 -2.21 1.37

Heated to 2200 K, 1.5 ps at each temperature: H4Li8, HLi2, H2, HLi and Li

---

Tree of single atoms of S and Zn, Zn6S6

Start (Å):
S (0.01, 0.05, -0.04); Zn (-0.02, 2.06, -0.00); S (-0.05, 4.03, 0.06); Zn (-0.00, 6.15, 0.01); S (-0.01, 8.21, -0.01); Zn (0.08, 10.26, 0.04); S (-4.39, 4.35, 0.04); Zn (-2.16, 3.62, 0.08); S (2.14, 3.67, 0.00); Zn (4.33, 4.51, -0.03); S (-2.96, 8.09, 0.17); Zn (2.92, 8.00, 0.00)

Relaxed: Zn6S6
Energy released: 10.9 eV, ±2%

Relaxed positions (Å):
S -3.22 3.31 1.83
Zn -2.06 4.82 0.86
S -0.92 6.38 -0.07
Zn 1.12 5.31 -0.28
S 2.31 8.40 0.99
Zn 0.14 7.36 1.86
S -4.69 1.38 -1.69
Zn -3.93 2.36 0.05
S 1.94 4.01 -1.87
Zn 3.32 5.66 -1.96
S 2.42 6.31 1.45
Zn 3.44 7.70 -0.82